# Electron affinities of radicals (calculated, isolated molecules, 298.15 K, from a machine-learned potential, ±3 kJ/mol)

radical	anion	electron affinity (kJ/mol)
COC(=O)[CH]CC(CC(C)C)OC(C)=O	COC(=O)[CH-]CC(CC(C)C)OC(C)=O	175
[CH2]C(=O)OC(CCC(=O)OC)CC(C)C	[CH2-]C(=O)OC(CCC(=O)OC)CC(C)C	194
[S]C1CCC(Br)C1	[S-]C1CCC(Br)C1	233
[O]N=C(C=O)c1nc(O)cc([N+](=O)[O-])n1	O=CC(=N[O-])c1nc(O)cc([N+](=O)[O-])n1	273
[O]c1cc([N+](=O)[O-])nc(C(C=O)=NO)n1	O=CC(=NO)c1nc([O-])cc([N+](=O)[O-])n1	439